Calculated reaction energies (isolated molecules, 298.15 K, machine-learned potential, ±3 kJ/mol)

reaction: heat of reaction (kJ/mol); Gibbs energy of reaction (kJ/mol)
CC(=O)Oc1ccc2cccc(CN)c2c1 + nitric acid (O[N+](=O)[O-]) -> CC(=O)Oc1ccc2cccc(CN)c2c1[N+](=O)[O-] + water (O): -87; -78
CC(=O)Oc1ccc2cccc(CN)c2c1 + water (O) -> acetic acid (CC(=O)O) + NCc1cccc2ccc(O)cc12: -9; -15
C=COCOC(C)=O + bromine (BrBr) -> CC(=O)OCOC(Br)CBr: -114; -68
C=COCOC(C)=O + hydrogen bromide (Br) -> CC(=O)OCOCCBr: -56; -12
CC(=O)C1CCC(=O)C(C(C)=O)C1 + methylamine (CN) -> CN=C(C)C1CCC(=O)C(C(C)=O)C1 + water (O): -4; 1
CC(=O)C1CCC(=O)C(C(C)=O)C1 + chlorine (ClCl) -> CC(=O)C1CCC(=O)C(C(C)=O)C1Cl + hydrogen chloride (Cl): -125; -121
O=C(O)n1ccc(C=NO)c1S + chlorine (ClCl) -> O=C(O)n1c(Cl)cc(C=NO)c1S + hydrogen chloride (Cl): -85; -82
O=C(O)n1ccc(C=NO)c1S + methanol (CO) -> COC(=O)n1ccc(C=NO)c1S + water (O): -22; -17
C#CC1C=COC=C1 + hydrogen chloride (Cl) -> C#CC1C=COC(Cl)C1: -63; -16
C#CC1C=COC=C1 + hydrogen bromide (Br) -> C#CC1C=COCC1Br: -58; -12
O=[N+]([O-])c1nnco1 + chlorine (ClCl) -> O=[N+]([O-])c1nnc(Cl)o1 + hydrogen chloride (Cl): -99; -96
O=[N+]([O-])c1nnco1 + 3 hydrogen ([H][H]) -> Nc1nnco1 + 2 water (O): -541; -526
N#CCc1ccc(C(F)(F)F)cc1 + water (O) -> NC(=O)Cc1ccc(C(F)(F)F)cc1: -82; -35
N#CCc1ccc(C(F)(F)F)cc1 + chlorine (ClCl) -> N#CCc1ccc(C(F)(F)F)c(Cl)c1 + hydrogen chloride (Cl): -107; -104
NCCOC=CS + water (O) -> NCCOC(O)CS: -66; -19
NCCOC=CS + hydrogen bromide (Br) -> NCCOCC(S)Br: -47; -1